**Enthalpies of isomers, computed (gas phase, 298.15 K)**

C6H13N3 (±0.19 kcal/mol)

{"isomer": "C1C[C@H]2CNN[C@H]2CN1", "delta_h_relative_to_the_lowest_isomer_listed_kcal_per_mol": 1.3}
{"isomer": "C1C[C@H]2CNN[C@@H]2CN1", "delta_h_relative_to_the_lowest_isomer_listed_kcal_per_mol": 0.0}

C14H25ClN4O3S (±1 kcal/mol)

{"isomer": "NC[C@]1(/C=N/[C@H]2CC[C@@H]3O[C@@H]3[C@H]2S(N)(=O)=O)CCCNC[C@H]1Cl", "delta_h_relative_to_the_lowest_isomer_listed_kcal_per_mol": 31.4}
{"isomer": "CN[C@H]1NCC[C@H](C(=O)O[C@@]2(N)CC[C@@]3(Cl)CCN[C@]32SC)O1", "delta_h_relative_to_the_lowest_isomer_listed_kcal_per_mol": 0.0}

C10H15NO3 (±0.2 kcal/mol)

{"isomer": "COCC/N=C(/Cc1ccco1)OC", "delta_h_relative_to_the_lowest_isomer_listed_kcal_per_mol": 5.0}
{"isomer": "COCC/N=C(\\Cc1ccco1)OC", "delta_h_relative_to_the_lowest_isomer_listed_kcal_per_mol": 0.0}

C12H15ClN6O2S (±0.3 kcal/mol)

{"isomer": "N#C[C@H]1CS[C@H](/C=N/O)[C@]2(Cl)NNC[C@@]12CNc1cnoc1", "delta_h_relative_to_the_lowest_isomer_listed_kcal_per_mol": 7.1}
{"isomer": "N#C[C@H]1CS[C@@H](/C=N/O)[C@]2(Cl)NNC[C@@]12CNc1cnoc1", "delta_h_relative_to_the_lowest_isomer_listed_kcal_per_mol": 5.2}
{"isomer": "N#C[C@H]1CS[C@H](/C=N\\O)[C@]2(Cl)NNC[C@]12CNc1cnoc1", "delta_h_relative_to_the_lowest_isomer_listed_kcal_per_mol": 2.2}
{"isomer": "N#C[C@H]1CS[C@H](/C=N/O)[C@@]2(Cl)NNC[C@@]12CNc1cnoc1", "delta_h_relative_to_the_lowest_isomer_listed_kcal_per_mol": 0.0}

C12H11NO2S (±0.7 kcal/mol)

{"isomer": "C[S@](=O)c1ncccc1Oc1ccccc1", "delta_h_relative_to_the_lowest_isomer_listed_kcal_per_mol": 46.8}
{"isomer": "NC(=O)c1cc(S)oc1Cc1ccccc1", "delta_h_relative_to_the_lowest_isomer_listed_kcal_per_mol": 10.0}
{"isomer": "O=C(O)[C@H](Nc1ccccc1)c1cccs1", "delta_h_relative_to_the_lowest_isomer_listed_kcal_per_mol": 7.8}
{"isomer": "Cc1ccc(Sc2ccc[nH]2)cc1C(=O)O", "delta_h_relative_to_the_lowest_isomer_listed_kcal_per_mol": 1.9}
{"isomer": "CSc1ccc2ccc(OC(C)=O)cc2n1", "delta_h_relative_to_the_lowest_isomer_listed_kcal_per_mol": 0.0}

C11H20N2O3S (±0.7 kcal/mol)

{"isomer": "CS[C@H]1C[C@@H]2OCC[C@H](/C=N\\O)C[C@@]2(O)CN1", "delta_h_relative_to_the_lowest_isomer_listed_kcal_per_mol": 20.5}
{"isomer": "CC(=O)[C@H]1CCCC[C@@H](NS(=O)(=O)C2CC2)N1", "delta_h_relative_to_the_lowest_isomer_listed_kcal_per_mol": 0.0}

C13H12N4O3S (±0.9 kcal/mol)

{"isomer": "CC(=O)Nc1nnoc1CSc1nc2cccc(C)c2o1", "delta_h_relative_to_the_lowest_isomer_listed_kcal_per_mol": 5.9}
{"isomer": "NNc1c([C@H](C(N)=O)c2ccnc3occc23)csc1O", "delta_h_relative_to_the_lowest_isomer_listed_kcal_per_mol": 0.0}

C7H12O4S (±0.2 kcal/mol)

{"isomer": "CC(=O)C[C@H](O)C(=O)C[S@](C)=O", "delta_h_relative_to_the_lowest_isomer_listed_kcal_per_mol": 1.1}
{"isomer": "CC(=O)C[C@H](O)C(=O)C[S@@](C)=O", "delta_h_relative_to_the_lowest_isomer_listed_kcal_per_mol": 0.0}